Calculated tautomeric equilibria (gas phase, 298.15 K, ±0.02 eV)

tautomer A: tautomer B | ΔH (A to B) (eV) | ΔG (A to B) (eV)
CN(C)CNS(=O)(=O)CC(=O)O: CN(C)CNS(=O)(=O)C=C(O)O | 0.629 | 0.657
O=C(O)CC(=O)NCC1CC1: O=C(O)C=C(O)NCC1CC1 | 0.282 | 0.295
O=C(O)CC(=O)NCC1CC1: O=C(O)CC(O)=NCC1CC1 | 0.633 | 0.642
O=C(O)CC(=O)NCC1CC1: O=C(C=C(O)O)NCC1CC1 | 0.384 | 0.394
O=C(O)CC(=O)NCC1CC1: OC(O)=CC(O)=NCC1CC1 | 1.027 | 1.038
CC(=O)Nc1cnc(-c2ccccc2)nc1: C=C(O)Nc1cnc(-c2ccccc2)nc1 | 1.038 | 1.064
CC(=O)Nc1cnc(-c2ccccc2)nc1: CC(O)=Nc1cnc(-c2ccccc2)nc1 | 0.391 | 0.417
Cc1ncccc1NO: C=C1NC=CC=C1NO | 0.922 | 0.929
O=CCC(=O)c1cccc(-c2ccccc2)c1: O=C(C=CO)c1cccc(-c2ccccc2)c1 | -0.174 | -0.133
O=CCC(=O)c1cccc(-c2ccccc2)c1: O=CC=C(O)c1cccc(-c2ccccc2)c1 | -0.157 | -0.111
NC(=O)c1cccc(CO)c1N: N=C(O)C1=CC=CC(CO)C1=N | 1.698 | 1.700
NC(=O)c1cccc(CO)c1N: N=C1C(C(N)=O)=CC=CC1CO | 1.252 | 1.215
NC(=O)c1cccc(CO)c1N: N=C(O)c1cccc(CO)c1N | 0.575 | 0.585
NC(=O)c1cccc(CO)c1N: N=C1C(CO)=CC=CC1C(N)=O | 1.321 | 1.294